Bonds broken and formed, calculated (gas phase, 298.15 K, bond dissociation enthalpies in kJ/mol, ±3 kJ/mol)

COc1cc2ccc(C(C)=O)cc2o1 + hydrogen chloride, Cl -> CC(=O)c1ccc2cc(Cl)oc2c1 + methanol, CO; broken C-O in COc1cc2ccc(C(C)=O)cc2o1 465.4, Cl-H in hydrogen chloride, Cl 431.1; formed C-Cl in CC(=O)c1ccc2cc(Cl)oc2c1 423.2, O-H in methanol, CO 438.1; ΔH 896.5 - 861.3 = 35.2 kJ/mol

COc1cc2ccc(C3CC3)cc2o1 + chlorine, ClCl -> COc1cc2c(Cl)cc(C3CC3)cc2o1 + hydrogen chloride, Cl; broken C-H in COc1cc2ccc(C3CC3)cc2o1 473.9, Cl-Cl in chlorine, ClCl 242.0; formed C-Cl in COc1cc2c(Cl)cc(C3CC3)cc2o1 410.8, H-Cl in hydrogen chloride, Cl 431.1; ΔH 715.9 - 841.9 = -126.0 kJ/mol

COc1cc2ccc(CN)cc2o1 + chlorine, ClCl -> COc1oc2cc(CN)ccc2c1Cl + hydrogen chloride, Cl; broken C-H in COc1cc2ccc(CN)cc2o1 506.1, Cl-Cl in chlorine, ClCl 242.0; formed C-Cl in COc1oc2cc(CN)ccc2c1Cl 419.2, H-Cl in hydrogen chloride, Cl 431.1; ΔH 748.1 - 850.3 = -102.2 kJ/mol

COc1cc2ccc(NC(C)=O)cc2o1 + hydrogen, [H][H] -> acetamide, CC(N)=O + COc1cc2ccccc2o1; broken N-C in COc1cc2ccc(NC(C)=O)cc2o1 458.5, H-H in hydrogen, [H][H] 435.4; formed N-H in acetamide, CC(N)=O 466.9, C-H in COc1cc2ccccc2o1 473.8; ΔH 893.9 - 940.7 = -46.8 kJ/mol